Heats of reaction (calculated, gas phase, 298.15 K, ±3 kJ/mol)

reaction: ΔH (kJ/mol)
FC(F)(F)c1cc(Cl)on1 + nitric acid, O[N+](=O)[O-] -> O=[N+]([O-])c1c(C(F)(F)F)noc1Cl + water, O: -73.3
FC(F)(F)c1cc(S)no1 + nitric acid, O[N+](=O)[O-] -> O=[N+]([O-])c1c(S)noc1C(F)(F)F + water, O: -78.0
FC(F)(F)c1cc(S)no1 + methane, C -> Cc1cc(S)no1 + fluoroform, FC(F)F: -14.9
FC(F)(F)c1ccc(-c2cc(C3CC3)no2)cc1 + chlorine, ClCl -> FC(F)(F)c1ccc(-c2cc(C3CC3)no2)c(Cl)c1 + hydrogen chloride, Cl: -111.0
FC(F)(F)c1ccc(-c2cc(C3CC3)no2)cc1 + nitric acid, O[N+](=O)[O-] -> O=[N+]([O-])c1c(C2CC2)noc1-c1ccc(C(F)(F)F)cc1 + water, O: -92.6